Calculated positions (Å) and forces (kcal/mol/Å, ±0.2), a distorted molecule. Atoms in the order of the SMILES, hydrogens last

**O=c1ccoc(O)c1**

Energy above the relaxed shape: 9.9 kcal/mol

O1: at (0.133, -0.453, -2.662); force (0.2, -8.5, -66.1)
C2: at (0.008, -0.232, -1.514); force (9.3, 10.3, 123.5)
C3: at (-1.325, -0.077, -0.781); force (0.8, -12.5, -116.6)
C4: at (-1.451, 0.150, 0.471); force (61.8, 6.4, 67.8)
O5: at (-0.325, 0.236, 1.319); force (-3.3, -3.0, -12.2)
C6: at (0.915, 0.081, 0.770); force (-33.5, 6.3, -9.9)
O7: at (1.865, 0.219, 1.660); force (27.2, -3.1, 0.3)
C8: at (1.159, -0.132, -0.522); force (-31.4, -4.5, -46.4)
H9: at (-2.204, -0.123, -1.446); force (10.1, -0.3, 14.1)
H10: at (-2.293, 0.280, 1.057); force (-35.9, 4.6, 16.6)
H11: at (1.468, 0.379, 2.498); force (-9.5, 4.5, 25.8)
H12: at (2.159, -0.219, -0.905); force (4.2, -0.4, 3.0)